# Bond strengths of CC(C)c1ncc(F)s1 (computed, isolated molecules, 298.15 K, from a machine-learned potential, ±0.5 kcal/mol)

bond	radicals formed	bond dissociation enthalpy (kcal/mol)
C-F	CC(C)c1nc[c]s1 + [F]	123.0
C-H	CC(C)c1n[c]c(F)s1 + [H]	115.8
C-C	C[CH]C + Fc1cn[c]s1	101.9
C-H	[CH2]C(C)c1ncc(F)s1 + [H]	101.7
C-H	C[C](C)c1ncc(F)s1 + [H]	82.6
C-C	[CH3] + C[CH]c1ncc(F)s1	75.0